Calculated reaction enthalpies from bond strengths (gas phase, 298.15 K, bond dissociation enthalpies in kJ/mol, ±3 kJ/mol)

COC(=O)C(=O)c1cccc(C)c1[N+](=O)[O-] + CCl -> COC(=O)C(C)=O + Cc1cccc(Cl)c1[N+](=O)[O-]: ΔH 3 kJ/mol
  broken: C-C in COC(=O)C(=O)c1cccc(C)c1[N+](=O)[O-] 409, C-Cl in CCl 350
  formed: C-C in COC(=O)C(C)=O 360, C-Cl in Cc1cccc(Cl)c1[N+](=O)[O-] 396